Computed molecules in contact (isolated molecules, best geometry found, against the relaxed molecules far apart, ±0.1 kcal/mol)

pair: energy gained on contact (kcal/mol) | closest contact
- CCC1CC1 with benzene (c1ccccc1): 3.2 | H···H 2.84 Å
- CCC[C@@H]([SiH3])Cl with acetamide (CC(N)=O): 6.8 | H···O 2.39 Å
- methanol (CO) with urea (NC(N)=O): 10.3 | H···O 1.86 Å